## Enthalpies of isomers of C16H23N3OS (calculated, gas phase, 298.15 K, machine-learned potential, ±4 kJ/mol)

isomer                                               relative enthalpy (kJ/mol)
CC(=O)N[C@H]1CC[C@H]([C@@H](C)c2ncc3c(n2)SCC3)CC1    0.0
CC(=O)Nc1cccc(CS[C@@]23CCNC[C@@H]2NCC3)c1            89.4
CN[C@@]1(S)C[C@@H](/C=N/c2ccccc2)C[C@@H](NC(C)=O)C1  90.6
O=C(N[C@@H]1SCCN[C@@H]2CCCCC[C@H]12)c1ccccn1         93.9
CSCN(C)c1c(CO)ccc2cnc(C(C)(C)C)nc12                  122.7
O=C(Nc1ccnnc1)[C@@H]1CC[C@@H]2CCCCCC[C@H]2S1         160.6